A relaxed molecule: calculated positions (Å); atoms in the order of the SMILES, hydrogens last

atom x y z
N1 -1.495 0.892 -2.729
C2 -1.038 0.558 -1.720
C3 -0.516 0.117 -0.412
N4 -1.508 -0.690 0.316
C5 0.754 -0.697 -0.714
C6 1.418 -1.311 0.494
F7 2.634 -1.762 0.173
F8 0.732 -2.349 0.984
F9 1.569 -0.426 1.488
B10 -0.171 1.420 0.475
O11 -0.711 1.558 1.703
O12 0.648 2.345 -0.070
H13 -2.431 -0.299 0.182
H14 -1.540 -1.637 -0.040
H15 1.484 -0.043 -1.188
H16 0.532 -1.511 -1.405
H17 -1.178 0.749 1.945
H18 0.820 3.086 0.515

Bonds of each atom but hydrogen, with their lengths:
N1: C2 1.157
C2: N1 1.157, C3 1.476
C3: C2 1.476, N4 1.471, C5 1.538, B10 1.614
N4: C3 1.471, H13 1.011, H14 1.012
C5: C3 1.538, C6 1.509, H15 1.089, H16 1.091
C6: C5 1.509, F7 1.336, F8 1.337, F9 1.339
F7: C6 1.336
F8: C6 1.337
F9: C6 1.339
B10: C3 1.614, O11 1.349, O12 1.350
O11: B10 1.349, H17 0.965
O12: B10 1.350, H18 0.960

Triple bond: N1#C2

SMILES: N#C[C@@](N)(CC(F)(F)F)B(O)O